## Geometry, calculated (gas phase, Å, at the energy minimum)

### C#C/C(=C/C=C)C(=O)N(C)C, C9H11NO

Rotational constants (GHz): 1.354, 0.843, 0.627

22
C#C/C(=C/C=C)C(=O)N(C)C
C 1.7339 0.3497 -2.7692
C 1.4152 0.2234 -1.6104
C 1.0013 0.1036 -0.2521
C 1.6959 -0.6503 0.6270
C 1.3601 -0.8268 2.0246
C 2.0629 -1.6432 2.8217
C -0.1988 0.9103 0.1816
O -0.0884 1.7528 1.0601
N -1.3658 0.6619 -0.4638
C -2.5164 1.4949 -0.1826
C -1.5831 -0.4229 -1.3962
H 2.0359 0.4608 -3.7809
H 2.5697 -1.1771 0.2611
H 0.5258 -0.2623 2.4181
H 1.8092 -1.7673 3.8635
H 2.9101 -2.1997 2.4429
H -2.9350 1.8663 -1.1185
H -2.2022 2.3263 0.4377
H -3.2854 0.9243 0.3407
H -1.7174 -0.0447 -2.4109
H -0.7458 -1.1113 -1.3890
H -2.4816 -0.9687 -1.1053

### C#C/C(=C\C=C)C(=O)N(C)C, C9H11NO

Rotational constants (GHz): 1.810, 0.692, 0.554

22
C#C/C(=C\C=C)C(=O)N(C)C
C 1.8936 0.2750 2.0103
C 1.1677 -0.1045 1.1217
C 0.3387 -0.5410 0.0472
C -0.1251 -1.8075 -0.0358
C 0.0983 -2.8356 0.9551
C -0.3783 -4.0804 0.8149
C 0.0531 0.3807 -1.1103
O 0.0650 -0.0574 -2.2516
N -0.1736 1.6922 -0.8374
C -0.3372 2.5946 -1.9593
C -0.6152 2.2047 0.4442
H 2.5371 0.6031 2.7884
H -0.6962 -2.0649 -0.9196
H 0.6753 -2.5676 1.8311
H -0.9531 -4.3613 -0.0574
H -0.2014 -4.8384 1.5630
H 0.0209 3.5813 -1.6692
H -1.3856 2.6728 -2.2559
H 0.2344 2.2243 -2.8027
H -0.7468 1.4022 1.1602
H -1.5749 2.7090 0.3151
H 0.1035 2.9185 0.8480

### C#C/C(=C/C=C)C(=O)c1ccc(C#N)cc1, C14H9NO

Rotational constants (GHz): 1.184, 0.260, 0.238

25
C#C/C(=C/C=C)C(=O)c1ccc(C#N)cc1
C -2.1818 -1.7870 1.6877
C -1.4045 -0.8622 1.6690
C -0.5141 0.2515 1.6265
C 0.1494 0.6426 2.7414
C 1.0886 1.7376 2.8514
C 1.6833 2.0237 4.0186
C -0.3707 0.9821 0.3230
O -0.3445 2.1961 0.2870
C -0.2473 0.1874 -0.9371
C -0.5395 0.8251 -2.1440
C -0.3998 0.1479 -3.3431
C 0.0541 -1.1742 -3.3372
C 0.2076 -1.8805 -4.5769
N 0.3321 -2.4520 -5.5764
C 0.3629 -1.8128 -2.1360
C 0.2039 -1.1318 -0.9377
H -2.8645 -2.5999 1.7098
H -0.0172 0.0626 3.6424
H 1.2938 2.3325 1.9739
H 1.4701 1.4496 4.9105
H 2.3846 2.8397 4.1053
H -0.8730 1.8522 -2.1218
H -0.6330 0.6287 -4.2815
H 0.7205 -2.8317 -2.1476
H 0.4390 -1.6271 -0.0072

### C#C/C(=C/C=C)C(=O)c1ccc(OC)cc1, C14H12O2

Rotational constants (GHz): 1.058, 0.259, 0.240

28
C#C/C(=C/C=C)C(=O)c1ccc(OC)cc1
C 1.0058 1.1476 -3.1757
C 0.0266 1.1425 -2.4678
C -1.1154 1.1709 -1.6140
C -2.3584 1.0231 -2.1294
C -3.6021 1.0238 -1.3884
C -4.7789 0.8441 -2.0048
C -0.8904 1.4103 -0.1433
O -1.5585 2.2401 0.4453
C 0.1422 0.6128 0.5595
C 0.6601 -0.5670 0.0361
C 1.5889 -1.3205 0.7490
C 2.0130 -0.8762 1.9987
O 2.9172 -1.5217 2.7716
C 3.4551 -2.7303 2.2661
C 1.4975 0.3101 2.5351
C 0.5677 1.0384 1.8252
H 1.8628 1.1530 -3.8023
H -2.4370 0.8663 -3.1996
H -3.5636 1.1853 -0.3209
H -5.7075 0.8442 -1.4544
H -4.8317 0.6999 -3.0760
H 0.3369 -0.9181 -0.9334
H 1.9667 -2.2366 0.3234
H 2.6727 -3.4752 2.1153
H 3.9846 -2.5622 1.3274
H 4.1522 -3.0828 3.0181
H 1.8420 0.6292 3.5079
H 0.1517 1.9491 2.2313